# Enthalpies of isomers, calculated (gas phase, 298.15 K, from a machine-learned potential, ±0.4 kcal/mol)

## C7H5F3N2O

isomer: enthalpy above the lowest of these (kcal/mol)
Cc1nccnc1C(=O)C(F)(F)F: 0.0
O/N=C/c1ccc(C(F)(F)F)cn1: 21.6
C=Cc1ccc(OC(F)(F)F)nn1: 22.0
N#CCc1cc(CC(F)(F)F)no1: 18.4

## C13H28N4O3Si

CC(=O)N[C@@]1([Si](C)(C)CN(N)CN)OCO[C@H]2CCC[C@@H]21: 7.8
CC(=O)N[C@@]1([Si](C)(C)CN(N)CN)OCO[C@@H]2CCC[C@@H]21: 0.0
CC(=O)N[C@@]1([Si](C)(C)CN(N)CN)OCO[C@@H]2CCC[C@H]21: 7.8
CC(=O)N[C@@]1([Si](C)(C)CN(N)CN)OCO[C@H]2CCC[C@H]21: 3.6